Computed electron affinities of radicals (gas phase, 298.15 K, ±0.5 kcal/mol):

| radical | anion | electron affinity (kcal/mol) |
| --- | --- | --- |
| COC(=O)[CH]C=C=O | COC(=O)[CH-]C=C=O | 34.6 |